Computed proton affinities (gas phase, 298.15 K, from a machine-learned potential, ±0.5 kcal/mol)

O=C=C(O)Cc1ccncc1

| ion formed | atom | proton affinity (kcal/mol) |
| --- | --- | --- |
| O=C=C(O)Cc1cc[nH+]cc1 | N | 225.2 |
| O=C=C([OH2+])Cc1ccncc1 | O | 176.2 |

O=C=C(S)C[N+](=O)[O-]

| ion formed | atom | proton affinity (kcal/mol) |
| --- | --- | --- |
| O=C=C([SH2+])C[N+](=O)[O-] | S | 174.6 |

O=C=C(S)Cc1ccc([N+](=O)[O-])cc1

| ion formed | atom | proton affinity (kcal/mol) |
| --- | --- | --- |
| O=C=C([SH2+])Cc1ccc([N+](=O)[O-])cc1 | S | 177.5 |